Bonds broken and formed (calculated, gas phase, 298.15 K, bond dissociation enthalpies in kcal/mol, machine-learned potential, ±0.5 kcal/mol)

O=C(O)CN=CCF + C (methane) -> COC(=O)CN=CCF + [H][H] (hydrogen)
Broken: O-H in O=C(O)CN=CCF 110.5, C-H in C (methane) 104.7
Formed: O-C in COC(=O)CN=CCF 88.6, H-H in [H][H] (hydrogen) 104.1
ΔH = 215.2 - 192.7 = 22.5 kcal/mol